Computed reaction enthalpies from bond strengths (gas phase, 298.15 K, bond dissociation enthalpies in kJ/mol, machine-learned potential, ±2 kJ/mol):

C#Cc1cc(CC)on1 + hydrogen ([H][H]) → acetylene (C#C) + CCc1ccno1; broken C-C in C#Cc1cc(CC)on1 591, H-H in hydrogen ([H][H]) 435; formed C-H in acetylene (C#C) 557, C-H in CCc1ccno1 487; ΔH 1026 - 1044 = -18 kJ/mol